Isomers (calculated, gas phase, 298.15 K):

**C4H8N2OS (±0.18 kcal/mol)**

isomer                   ΔH relative to the lowest isomer listed (kcal/mol)
C[S@@](=O)[C@H](C#N)CN   0.5
C[S@@](=O)[C@@H](C#N)CN  0.0

**C9H15NO3 (±0.2 kcal/mol)**

isomer                             ΔH relative to the lowest isomer listed (kcal/mol)
COC(=O)[C@@H]1CC[C@@H](NC(C)=O)C1  3.5
COC(=O)[C@@H]1CC[C@H](NC(C)=O)C1   0.0

**C5H5NO2 (±0.4 kcal/mol)**

isomer           ΔH relative to the lowest isomer listed (kcal/mol)
C#CCC(=O)ON=C    89.9
O=C(O)n1cccc1    0.0
Nc1cocc1C=O      34.0
Cc1nc(C=O)co1    20.7
C#CC(=O)C(=O)CN  66.9

**C11H9F3 (±0.2 kcal/mol)**

isomer                                     ΔH relative to the lowest isomer listed (kcal/mol)
FC(F)(F)c1ccc([C@@H]2[C@@H]3C[C@@H]32)cc1  0.0
FC(F)(F)c1ccc([C@H]2[C@@H]3C[C@@H]32)cc1   0.9